Computed vibrations (isolated molecules, harmonic)

C#CCc1nccc(OC(C)=O)n1, C9H8N2O2

Vibrational wavenumbers, cm⁻¹: 18, 29, 66, 84, 93, 129, 216, 255, 278, 316, 335, 396, 453, 468, 553, 583, 604, 644, 656, 673, 708, 797, 823, 840, 901, 935, 962, 1005, 1007, 1015, 1049, 1072, 1120, 1203, 1232, 1246, 1289, 1303, 1354, 1411, 1437, 1469, 1479, 1485, 1487, 1613, 1629, 1831, 2181, 3068, 3073, 3130, 3145, 3187, 3188, 3252, 3465
Zero-point energy: 408 kJ/mol
Entropy at 298.15 K (vibrations below 60 cm^-1 counted as 60): 465.5 J/(mol K)
Rotational constants (GHz): 1.751, 0.434, 0.374

COC[C@H](C#N)CC(C)=O, C7H11NO2

Vibrational wavenumbers, cm⁻¹: 58, 81, 93, 132, 141, 156, 170, 186, 269, 288, 355, 422, 465, 483, 525, 548, 595, 820, 867, 894, 954, 980, 997, 1040, 1108, 1123, 1144, 1188, 1202, 1223, 1255, 1291, 1325, 1343, 1379, 1401, 1420, 1471, 1474, 1483, 1487, 1504, 1507, 1516, 1775, 2291, 3019, 3026, 3043, 3051, 3074, 3092, 3099, 3106, 3116, 3150, 3165
Zero-point energy: 457 kJ/mol
Entropy at 298.15 K (vibrations below 60 cm^-1 counted as 60): 440.0 J/(mol K)
Rotational constants (GHz): 1.743, 0.994, 0.755